Computed enthalpies of isomers (isolated molecules, 298.15 K)

**C10H7N (±2 kJ/mol)**

isomer: ΔH relative to the lowest isomer listed (kJ/mol)
C#Cc1cccc2cc[nH]c12: 0.0
C#Cc1c[nH]c2ccccc12: 2.7
C#Cc1cc2ccccc2[nH]1: 4.9
C#Cc1ccc2cc[nH]c2c1: 6.5
CC#Cc1ccc(C#N)cc1: 20.5
C=C=Cc1ccc(C#N)cc1: 26.9
N#CC=C=Cc1ccccc1: 38.9
N#CCC#Cc1ccccc1: 49.0
C#Cc1cccnc1C#CC: 187.7
C#Cc1ncccc1C#CC: 188.5
C#CC=C=Cc1ccncc1: 198.1
C#CC#CCc1ccncc1: 200.8

**C9H16O (±0.8 kJ/mol)**

O[C@@H]1CCCC[C@H]1C1CC1: 0.0
O[C@@H]1CCCC[C@@H]1C1CC1: 8.3

**C15H21N5O4 (±1.4 kJ/mol)**

C#C[C@@H]1CC[C@@]1(/C=N/O)O/C(=N\O)n1cc(C)c(N(N)CCO)c1: 0.0
C#C[C@@H]1CC[C@]1(/C=N/O)O/C(=N/O)n1cc(C)c(N(N)CCO)c1: 1.9
C#C[C@@H]1CC[C@@]1(/C=N\O)O/C(=N/O)n1cc(C)c(N(N)CCO)c1: 11.6
C#C[C@@H]1CC[C@@]1(/C=N\O)O/C(=N\O)n1cc(C)c(N(N)CCO)c1: 19.1

**C16H17FN4O (±1.3 kJ/mol)**

CC(=O)Nc1ccccc1N(C)[C@@H]1Cc2ncncc2[C@H]1F: 0.0
CC(=O)Nc1ccccc1N(C)[C@@H]1Cc2ncncc2[C@@H]1F: 1.3